**Bond dissociation enthalpy by substituent, computed (gas phase, 298.15 K, ±2 kJ/mol)**

substituent: molecule, product, bond dissociation enthalpy (kJ/mol)
fluoro: O=[N+]([O-])C1CCN(F)CC1, O=[N+]([O-])[C]1CCN(F)CC1 + [H], 392
methylthio: CSN1CCC([N+](=O)[O-])CC1, CSN1CC[C]([N+](=O)[O-])CC1 + [H], 394
phenyl: O=[N+]([O-])C1CCN(c2ccccc2)CC1, O=[N+]([O-])[C]1CCN(c2ccccc2)CC1 + [H], 394
acetyl: CC(=O)N1CCC([N+](=O)[O-])CC1, CC(=O)N1CC[C]([N+](=O)[O-])CC1 + [H], 394
vinyl: C=CN1CCC([N+](=O)[O-])CC1, C=CN1CC[C]([N+](=O)[O-])CC1 + [H], 395

silyl: CCCC([SiH3])Br, CC[CH]C([SiH3])Br + [H], 400
H: CCCCBr, CC[CH]CBr + [H], 402
hydroxymethyl: CCCC(Br)CO, CC[CH]C(Br)CO + [H], 402
ethyl: CCCC(Br)CC, CC[CH]C(Br)CC + [H], 402
2-hydroxyethyl: CCCC(Br)CCO, CC[CH]C(Br)CCO + [H], 403

bromo: O=C(OCBr)c1cccc(F)c1, O=[C]c1cccc(F)c1 + [O]CBr, 405
formyl: O=CCOC(=O)c1cccc(F)c1, [O]CC=O + O=[C]c1cccc(F)c1, 420
aminomethyl: NCCOC(=O)c1cccc(F)c1, NCC[O] + O=[C]c1cccc(F)c1, 421
dimethylamino: CN(C)COC(=O)c1cccc(F)c1, CN(C)C[O] + O=[C]c1cccc(F)c1, 422
methoxycarbonyl: COC(=O)COC(=O)c1cccc(F)c1, COC(=O)C[O] + O=[C]c1cccc(F)c1, 428